Geometry of O=C(C1CCCCCC1)[C@H]1SC[C@H]2CCO[C@@H]21, C14H22O2S (calculated, gas phase, Å, at the energy minimum)

Rotational constants (GHz): 0.761, 0.259, 0.224

39
O=C(C1CCCCCC1)[C@H]1SC[C@H]2CCO[C@@H]21
O -1.2409 2.0750 -1.0030
C -0.3416 1.3177 -0.7065
C -0.1554 0.7987 0.7065
C -0.3949 1.9254 1.7128
C -0.6808 1.4753 3.1463
C -2.1644 1.2229 3.4115
C -2.7484 -0.0189 2.7478
C -2.5238 -0.1296 1.2408
C -1.0705 -0.4350 0.8728
C 0.6141 0.8476 -1.7908
S 2.2615 1.6394 -1.5184
C 3.2476 0.1357 -1.9412
C 2.2374 -0.7413 -2.6417
C 2.3283 -2.2540 -2.7504
C 0.8323 -2.6246 -2.8837
O 0.0620 -1.5068 -2.3879
C 0.9857 -0.6182 -1.8045
H 0.8784 0.4605 0.8044
H -1.2269 2.5364 1.3598
H 0.4867 2.5697 1.6945
H -0.0943 0.5857 3.3969
H -0.3455 2.2607 3.8257
H -2.3277 1.1457 4.4887
H -2.7207 2.1030 3.0763
H -2.3237 -0.9098 3.2215
H -3.8209 -0.0456 2.9519
H -3.1490 -0.9403 0.8631
H -2.8572 0.7782 0.7320
H -0.6410 -1.0790 1.6444
H -1.0441 -1.0158 -0.0524
H 0.2088 1.1544 -2.7533
H 4.0805 0.4461 -2.5663
H 3.6270 -0.3258 -1.0305
H 2.0131 -0.3154 -3.6239
H 2.9117 -2.6110 -3.5956
H 2.7495 -2.6736 -1.8359
H 0.5781 -3.5158 -2.3106
H 0.5441 -2.7813 -3.9220
H 1.2246 -0.9366 -0.7791